# Computed conformers of CN(c1nccs1)[C@@H]1CO[C@@H]2CCCC[C@@H]12 (isolated molecules, atoms numbered as in the SMILES, hydrogens last, from a machine-learned potential, ±0.4 kJ/mol)

conformer: shape | ΔE (kJ/mol)
1: C1-N2-C3-N4 168°; C1-N2-C8-C9 62°; O10 on C11 equatorial; C8 on C16 equatorial | 0.0
2: C1-N2-C3-N4 169°; C1-N2-C8-C9 65°; O10 on C11 equatorial; C8 on C16 equatorial | 0.3
3: C1-N2-C3-N4 -11°; C1-N2-C8-C9 63°; O10 on C11 equatorial; C8 on C16 equatorial | 1.7
4: C1-N2-C3-N4 -163°; C1-N2-C8-C9 77°; O10 on C11 equatorial; C8 on C16 equatorial | 4.3
5: C1-N2-C3-N4 14°; C1-N2-C8-C9 74°; O10 on C11 equatorial; C8 on C16 equatorial | 4.5